# Reaction enthalpies from bond strengths (calculated, gas phase, 298.15 K, bond dissociation enthalpies in kcal/mol, machine-learned potential, ±0.6 kcal/mol)

COc1ccc2cccc(C=O)c2c1 + hydrogen bromide, Br -> O=Cc1cccc2ccc(Br)cc12 + methanol, CO
Broken: C-O in COc1ccc2cccc(C=O)c2c1 103.9, Br-H in hydrogen bromide, Br 87.2
Formed: C-Br in O=Cc1cccc2ccc(Br)cc12 81.8, O-H in methanol, CO 104.7
ΔH = 191.1 - 186.5 = 4.6 kcal/mol

CC(C)C1CC(=O)N(N(C)C)C1 + hydrogen bromide, Br -> CN(C)N1CC(Br)CC1=O + propane, CCC
Broken: C-C in CC(C)C1CC(=O)N(N(C)C)C1 86.5, Br-H in hydrogen bromide, Br 87.2
Formed: C-Br in CN(C)N1CC(Br)CC1=O 68.2, C-H in propane, CCC 98.4
ΔH = 173.7 - 166.6 = 7.1 kcal/mol

C=Cc1nc(N)cs1 + hydrogen peroxide, OO -> C=Cc1nc(O)cs1 + hydroxylamine, NO
Broken: C-N in C=Cc1nc(N)cs1 107.2, O-O in hydrogen peroxide, OO 50.1
Formed: C-O in C=Cc1nc(O)cs1 115.5, N-O in hydroxylamine, NO 63.6
ΔH = 157.3 - 179.1 = -21.8 kcal/mol

OCOc1cccc(C(F)(F)F)c1 + hydrogen, [H][H] -> Oc1cccc(C(F)(F)F)c1 + methanol, CO
Broken: O-C in OCOc1cccc(C(F)(F)F)c1 71.5, H-H in hydrogen, [H][H] 104.1
Formed: O-H in Oc1cccc(C(F)(F)F)c1 89.3, C-H in methanol, CO 96.0
ΔH = 175.6 - 185.3 = -9.7 kcal/mol

CC=CC(=O)C[N+](=O)[O-] + chloromethane, CCl -> methane, C + O=C(C=CCCl)C[N+](=O)[O-]
Broken: H-C in CC=CC(=O)C[N+](=O)[O-] 84.3, C-Cl in chloromethane, CCl 83.6
Formed: H-C in methane, C 104.7, C-Cl in O=C(C=CCCl)C[N+](=O)[O-] 64.6
ΔH = 167.9 - 169.3 = -1.4 kcal/mol